Enthalpies of homolysis (computed, gas phase, 298.15 K, some bonds left out, from a machine-learned potential, ±0.5 kcal/mol)

C=Cc1ccc(N)cc1:

| bond | radicals formed | enthalpy of homolysis (kcal/mol) |
| --- | --- | --- |
| N-H | C=Cc1ccc([NH])cc1 + [H] | 88.8 |
| C-H | C=[C]c1ccc(N)cc1 + [H] | 103.1 |
| C-N | C=Cc1cc[c]cc1 + [NH2] | 104.5 |
| C-H | [CH]=Cc1ccc(N)cc1 + [H] | 110.9 |
| C-H | C=Cc1[c]cc(N)cc1 + [H] | 112.0 |
| C-H | C=Cc1c[c]c(N)cc1 + [H] | 113.0 |
| C-C | [CH]=C + Nc1cc[c]cc1 | 116.9 |

C=CC(COC)SC=CC1CCC1:

| bond | radicals formed | enthalpy of homolysis (kcal/mol) |
| --- | --- | --- |
| C-S | C=C[CH]COC + [S]C=CC1CCC1 | 51.7 |
| C-C | C=C[CH]SC=CC1CCC1 + [CH2]OC | 67.6 |
| C-H | C=C[C](COC)SC=CC1CCC1 + [H] | 81.3 |
| C-H | C=CC(COC)SC=C[C]1CCC1 + [H] | 81.9 |
| C-O | C=CC(C[O])SC=CC1CCC1 + [CH3] | 83.2 |
| C-O | [CH2]C(C=C)SC=CC1CCC1 + C[O] | 84.1 |
| C-S | C=CC([S])COC + [CH]=CC1CCC1 | 86.2 |
| C-C | [CH]=C + COC[CH]SC=CC1CCC1 | 93.5 |
| C-H | C=CC([CH]OC)SC=CC1CCC1 + [H] | 93.9 |
| C-H | [CH2]OCC(C=C)SC=CC1CCC1 + [H] | 95.9 |
| C-H | C=CC(COC)SC=CC1C[CH]C1 + [H] | 100.3 |
| C-H | C=CC(COC)SC=CC1[CH]CC1 + [H] | 100.8 |
| C-C | [CH]=CSC(C=C)COC + [CH]1CCC1 | 101.9 |
| C-H | C=CC(COC)S[C]=CC1CCC1 + [H] | 103.0 |
| C-H | C=CC(COC)SC=[C]C1CCC1 + [H] | 107.6 |
| C-H | C=[C]C(COC)SC=CC1CCC1 + [H] | 108.8 |
| C-H | [CH]=CC(COC)SC=CC1CCC1 + [H] | 111.5 |

N=C=NCBr:

| bond | radicals formed | enthalpy of homolysis (kcal/mol) |
| --- | --- | --- |
| C-Br | [CH2]N=C=N + [Br] | 62.9 |
| C-N | [N]=C=N + [CH2]Br | 73.5 |
| N-H | [N]=C=NCBr + [H] | 90.9 |
| C-H | N=C=N[CH]Br + [H] | 91.3 |

CS(=O)(=O)CC=C=O:

| bond | radicals formed | enthalpy of homolysis (kcal/mol) |
| --- | --- | --- |
| C-S | C[S](=O)=O + [CH2]C=C=O | 60.7 |
| C-S | [CH3] + O=C=CC[S](=O)=O | 72.0 |
| C-H | CS(=O)(=O)[CH]C=C=O + [H] | 87.0 |
| C-C | [CH2]S(C)(=O)=O + [CH]=C=O | 95.1 |
| C-H | CS(=O)(=O)C[C]=C=O + [H] | 103.6 |
| C-H | [CH2]S(=O)(=O)CC=C=O + [H] | 104.8 |

CC(=O)COc1cccc(C(C)=O)c1:

| bond | radicals formed | enthalpy of homolysis (kcal/mol) |
| --- | --- | --- |
| C-O | [CH2]C(C)=O + CC(=O)c1cccc([O])c1 | 60.4 |
| C-C | C[C]=O + [CH2]Oc1cccc(C(C)=O)c1 | 80.0 |
| C-C | CC(=O)COc1cccc([C]=O)c1 + [CH3] | 85.4 |
| C-C | [CH3] + CC(=O)c1cccc(OC[C]=O)c1 | 85.5 |
| C-H | CC(=O)[CH]Oc1cccc(C(C)=O)c1 + [H] | 87.0 |
| C-H | [CH2]C(=O)COc1cccc(C(C)=O)c1 + [H] | 95.8 |
| C-H | [CH2]C(=O)c1cccc(OCC(C)=O)c1 + [H] | 96.5 |
| C-C | CC(=O)COc1c[c]ccc1 + C[C]=O | 97.7 |
| C-O | CC(=O)C[O] + CC(=O)c1c[c]ccc1 | 101.1 |
| C-H | CC(=O)COc1[c]c(C(C)=O)ccc1 + [H] | 111.7 |
| C-H | CC(=O)COc1c[c]cc(C(C)=O)c1 + [H] | 112.8 |
| C-H | CC(=O)COc1cc[c]c(C(C)=O)c1 + [H] | 113.0 |
| C-H | CC(=O)COc1[c]ccc(C(C)=O)c1 + [H] | 113.5 |

O=CC1CCSCO1:

| bond | radicals formed | enthalpy of homolysis (kcal/mol) |
| --- | --- | --- |
| C-H | O=[C]C1CCSCO1 + [H] | 90.7 |
| C-H | O=CC1CCS[CH]O1 + [H] | 92.7 |
| C-H | O=CC1C[CH]SCO1 + [H] | 94.0 |
| C-H | O=CC1[CH]CSCO1 + [H] | 100.5 |